## Conformers (computed, gas phase, atoms numbered as in the SMILES, hydrogens last, ±0.1 kcal/mol)

### NNc1ccc([C@H](O)[C@H]2C[C@@H]3COCC[C@H]3N2)cc1

| conformer | shape | energy above the lowest (kcal/mol) |
| --- | --- | --- |
| 1 | H20-N1-N2-C3 -33°; N1-N2-C3-C4 156°; C5-C6-C7-O8 -168°; C6-C7-O8-H26 -167°; C6-C7-C9-C10 61°; C10 on C11 equatorial; N17 on C16 equatorial; hydrogen bond O8-H···N17 2.19 Å | 0.00 |
| 2 | H20-N1-N2-C3 -35°; N1-N2-C3-C4 158°; C5-C6-C7-O8 -149°; C6-C7-O8-H26 -99°; C6-C7-C9-C10 -59°; C10 on C11 equatorial; N17 on C16 equatorial; hydrogen bond O8-H···N17 2.28 Å | 3.61 |
| 3 | H20-N1-N2-C3 -92°; N1-N2-C3-C4 159°; C5-C6-C7-O8 -158°; C6-C7-O8-H26 57°; C6-C7-C9-C10 67°; C10 on C11 equatorial; N17 on C16 equatorial | 3.79 |
| 4 | H20-N1-N2-C3 84°; N1-N2-C3-C4 157°; C5-C6-C7-O8 104°; C6-C7-O8-H26 -41°; C6-C7-C9-C10 -172°; C10 on C11 equatorial; N17 on C16 equatorial | 4.83 |

### CCOc1ccc(CN[C@H]2SC[C@H](CCO)[C@@H]2S)nc1Cl

| conformer | shape | energy above the lowest (kcal/mol) |
| --- | --- | --- |
| 1 | C1-C2-O3-C4 -127°; C2-O3-C4-C5 117°; C6-C7-C8-N9 -132°; C7-C8-N9-C10 72°; C8-N9-C10-S11 167° | 0.00 |
| 2 | C1-C2-O3-C4 -175°; C2-O3-C4-C5 -98°; C6-C7-C8-N9 130°; C7-C8-N9-C10 -76°; C8-N9-C10-S11 66° | 0.75 |
| 3 | C1-C2-O3-C4 -78°; C2-O3-C4-C5 -4°; C6-C7-C8-N9 147°; C7-C8-N9-C10 158°; C8-N9-C10-S11 -56°; hydrogen bond N9-H···N19 2.18 Å | 1.65 |
| 4 | C1-C2-O3-C4 179°; C2-O3-C4-C5 1°; C6-C7-C8-N9 -65°; C7-C8-N9-C10 -54°; C8-N9-C10-S11 -169° | 2.48 |
| 5 | C1-C2-O3-C4 179°; C2-O3-C4-C5 0°; C6-C7-C8-N9 -30°; C7-C8-N9-C10 170°; C8-N9-C10-S11 -69° | 2.61 |

### CCOc1ccc(CN[C@H]2SC[C@@H](CCO)[C@H]2S)nc1Cl

| conformer | shape | energy above the lowest (kcal/mol) |
| --- | --- | --- |
| 1 | C1-C2-O3-C4 180°; C2-O3-C4-C5 0°; C6-C7-C8-N9 -135°; C7-C8-N9-C10 -176°; C8-N9-C10-S11 64° | 0.00 |
| 2 | C1-C2-O3-C4 -176°; C2-O3-C4-C5 -100°; C6-C7-C8-N9 -61°; C7-C8-N9-C10 -63°; C8-N9-C10-S11 -179° | 1.25 |
| 3 | C1-C2-O3-C4 -173°; C2-O3-C4-C5 -101°; C6-C7-C8-N9 -42°; C7-C8-N9-C10 -69°; C8-N9-C10-S11 177° | 1.26 |
| 4 | C1-C2-O3-C4 180°; C2-O3-C4-C5 0°; C6-C7-C8-N9 -124°; C7-C8-N9-C10 57°; C8-N9-C10-S11 60° | 1.76 |
| 5 | C1-C2-O3-C4 71°; C2-O3-C4-C5 -104°; C6-C7-C8-N9 116°; C7-C8-N9-C10 -70°; C8-N9-C10-S11 73° | 2.31 |

### CCOc1ccc(CN[C@H]2SC[C@@H](CCO)[C@@H]2S)nc1Cl

| conformer | shape | energy above the lowest (kcal/mol) |
| --- | --- | --- |
| 1 | C1-C2-O3-C4 180°; C2-O3-C4-C5 1°; C6-C7-C8-N9 -129°; C7-C8-N9-C10 -177°; C8-N9-C10-S11 65° | 0.00 |
| 2 | C1-C2-O3-C4 -179°; C2-O3-C4-C5 0°; C6-C7-C8-N9 60°; C7-C8-N9-C10 74°; C8-N9-C10-S11 73° | 1.53 |
| 3 | C1-C2-O3-C4 180°; C2-O3-C4-C5 0°; C6-C7-C8-N9 23°; C7-C8-N9-C10 77°; C8-N9-C10-S11 69° | 1.76 |
| 4 | C1-C2-O3-C4 179°; C2-O3-C4-C5 0°; C6-C7-C8-N9 92°; C7-C8-N9-C10 -179°; C8-N9-C10-S11 66° | 2.63 |
| 5 | C1-C2-O3-C4 180°; C2-O3-C4-C5 -1°; C6-C7-C8-N9 -38°; C7-C8-N9-C10 -92°; C8-N9-C10-S11 -59° | 2.91 |

### CN(C)/C=N/CC(N)=O

| conformer | shape | energy above the lowest (kcal/mol) |
| --- | --- | --- |
| 1 | C1-N2-C4-N5 -158°; C4-N5-C6-C7 -134°; N5-C6-C7-N8 -9°; C6-C7-N8-H19 -1° | 0.00 |
| 2 | C1-N2-C4-N5 -9°; C4-N5-C6-C7 127°; N5-C6-C7-N8 12°; C6-C7-N8-H19 178° | 0.33 |

### CN(C)/C=N\CC(N)=O

| conformer | shape | energy above the lowest (kcal/mol) |
| --- | --- | --- |
| 1 | C1-N2-C4-N5 164°; C4-N5-C6-C7 -157°; N5-C6-C7-N8 -7°; C6-C7-N8-H19 -180° | 0.00 |
| 2 | C1-N2-C4-N5 -16°; C4-N5-C6-C7 177°; N5-C6-C7-N8 0°; C6-C7-N8-H19 1° | 0.00 |
| 3 | C1-N2-C4-N5 -174°; C4-N5-C6-C7 -172°; N5-C6-C7-N8 -1°; C6-C7-N8-H19 -180° | 0.05 |
| 4 | C1-N2-C4-N5 -11°; C4-N5-C6-C7 97°; N5-C6-C7-N8 28°; C6-C7-N8-H19 -7° | 1.19 |
| 5 | C1-N2-C4-N5 -172°; C4-N5-C6-C7 -103°; N5-C6-C7-N8 -19°; C6-C7-N8-H19 -175° | 1.69 |